# Calculated conformers of O=C(N[C@@H]1CNc2ncsc2C1)[C@@H]1C[C@H](S)c2[nH]ccc21 (isolated molecules, atoms numbered as in the SMILES, hydrogens last, machine-learned potential, ±0.004 eV)

conformer	shape	energy above the lowest (eV)
1	O1-C2-N3-C4 8°; C2-N3-C4-C5 -166°; O1-C2-C13-C14 -60°; C14-C15-S16-H34 -145°	0.000
2	O1-C2-N3-C4 13°; C2-N3-C4-C5 -172°; O1-C2-C13-C14 12°; C14-C15-S16-H34 82°	0.082
3	O1-C2-N3-C4 12°; C2-N3-C4-C5 -173°; O1-C2-C13-C14 9°; C14-C15-S16-H34 157°	0.099
4	O1-C2-N3-C4 -7°; C2-N3-C4-C5 -76°; O1-C2-C13-C14 -147°; C14-C15-S16-H34 69°	0.157
5	O1-C2-N3-C4 7°; C2-N3-C4-C5 59°; O1-C2-C13-C14 26°; C14-C15-S16-H34 -48°	0.192